Deprotonation enthalpies (computed, isolated molecules, 298.15 K, machine-learned potential, ±0.6 kcal/mol):

COc1ccc2cc(S(C)(=O)=O)oc2c1:

ion formed: atom | deprotonation enthalpy (kcal/mol)
- [CH2-]S(=O)(=O)c1cc2ccc(OC)cc2o1: C | 358.3

CCc1ccnc(C(N)=O)n1:

- CCc1ccnc(C([NH-])=O)n1: N | 363.4